## Proton affinities (calculated, gas phase, 298.15 K, ±2 kJ/mol)

### CC#CC=CC1CC1Oc1ccccc1

ion formed: atom, proton affinity (kJ/mol)
CC#CC=CC1CC1[OH+]c1ccccc1: O, 838.6

### CC(=O)C1CC1C=CC(=O)O

CC(=O)C1CC1C=CC(O)=[OH+]: O, 843.7

### CC(=O)C1CC1C=CC1CCC1

CC(=[OH+])C1CC1C=CC1CCC1: O, 874.8

### CC(=O)C1CC1C=CCCO

CC(=[OH+])C1CC1C=CCCO: O, 911.4

### CC(=O)C1CC1C=CCN

CC(=O)C1CC1C=CC[NH3+]: N, 965.1

### CC(=O)C1CC1C=CO

CC(=[OH+])C1CC1C=CO: O, 885.2

### CC(=O)C=CC1CC1B(O)O

CC(=[OH+])C=CC1CC1B(O)O: O, 894.2
CC(=O)C=CC1CC1B(O)[OH2+]: O, 751.7

### CC(=O)C=CC1CC1c1ccc(C#N)cc1

CC(=[OH+])C=CC1CC1c1ccc(C#N)cc1: O, 877.4
CC(=O)C=CC1CC1c1ccc(C#[NH+])cc1: N, 837.7

### CC(=O)CC1CC1C=CB(O)O

CC(=[OH+])CC1CC1C=CB(O)O: O, 864.3
CC(=O)CC1CC1C=CB(O)[OH2+]: O, 818.3

### CC(=O)CC1CC1C=COc1ccccc1

CC(=[OH+])CC1CC1C=COc1ccccc1: O, 873.9

### CC(=O)NC=CC1CC1P(C)C

CC(=[OH+])NC=CC1CC1P(C)C: O, 911.5

### CC(=O)NC=CC1CC1c1ccccc1

CC(=[OH+])NC=CC1CC1c1ccccc1: O, 904.7